**(AgF)4 clusters (±0.5 kcal/mol), computed**

| isomer | shape | neighbours per atom | relative energy (kcal/mol) |
| --- | --- | --- | --- |
| A | flat | 2.0 | 0 |
| B | round | 3.0 | 18 |
| C | round | 2.2 | 23 |
| D | compact | 2.0 | 28 |
| E | flat | 1.8 | 72 |
| F | flat | 1.8 | 82 |
| G | flattened | 1.8 | 101 |

Isomer A (Å):
8
Ag4F4
Ag      0.705      0.470     -1.100
F       1.672     -1.267     -1.669
Ag      0.940     -2.482     -0.164
Ag     -1.236      1.061      1.255
F      -0.367      2.064     -0.331
Ag     -0.997     -1.891      2.194
F       0.079     -3.483      1.428
F      -1.971     -0.156      2.758

Neighbours:
Ag: 4 with 2 F
F: 4 with 2 Ag

Isomer B (Å):
8
Ag4F4
Ag     -0.095     -0.107     -0.107
F      -0.123     -0.139      2.188
F      -0.125      2.187     -0.123
Ag     -0.098      2.156      2.170
F       2.199     -0.124     -0.132
Ag      2.171     -0.112      2.162
Ag      2.169      2.170     -0.096
F       2.196      2.182      2.197

Neighbours:
Ag: 4 with 3 F
F: 4 with 3 Ag

Isomer C (Å):
Ag 2.690 1.093 0.788
F 1.870 2.889 1.952
F -1.336 1.303 -0.034
Ag -0.012 2.549 1.242
F 2.487 1.367 -1.480
Ag -0.093 -0.300 0.882
Ag 0.450 1.413 -1.359
F 1.766 -0.889 1.480

Neighbours:
Ag: 3 with 2 F, 1 with 3 F
F: 3 with 2 Ag, 1 with 3 Ag

**(Na2S)3 clusters (from a machine-learned potential, ±0.5 kcal/mol)**

| isomer | shape | neighbours per atom | relative energy (kcal/mol) |
| --- | --- | --- | --- |
| A | flattened | 2.9 | 0 |
| B | compact | 3.1 | 6 |
| C | compact | 2.7 | 6 |
| D | compact | 2.9 | 7 |
| E | long | 2.4 | 10 |
| F | flattened | 2.7 | 11 |

Isomer A (Å):
atom,x,y,z
Na,0.808,0.311,-2.403
S,0.369,-1.998,-1.457
S,-0.364,-1.039,2.415
Na,-0.087,1.478,2.308
Na,1.569,-0.647,0.560
Na,-0.234,-3.134,0.834
Na,-1.263,-0.360,-0.047
S,0.519,1.963,-0.282
Na,0.899,4.325,-0.814

Neighbours:
Na: 3 with 2 S, 2 with 3 S, 1 with 1 S
S: 2 with 4 Na, 1 with 5 Na

Isomer B (Å):
Na 1.578 -1.176 1.340
S -1.126 -0.938 1.519
Na 0.250 1.531 1.390
Na -0.035 -0.050 -0.962
Na -2.843 -0.292 -0.441
Na 0.762 2.851 -1.279
S -1.759 2.164 -0.520
Na -2.557 1.312 1.896
S 2.249 0.926 -0.169

Neighbours:
Na: 4 with 2 S, 2 with 3 S
S: 2 with 5 Na, 1 with 4 Na

Isomer C (Å):
Na (-0.41, -1.96, 2.71); S (-0.21, 0.69, 2.73); Na (1.62, -0.61, 1.32); Na (-0.65, 1.85, 0.39); Na (-2.21, -2.29, -0.25); S (0.35, -2.70, 0.28); Na (-0.18, -0.93, -1.63); Na (-2.69, 0.51, 1.78); S (-2.40, 0.29, -0.85)

Neighbours:
Na: 6 with 2 S
S: 3 with 4 Na

**SnO2 clusters by size (errors not measured)**

units,shape,neighbours per atom,"binding energy per unit, from single units (eV)"
2,flat,2.0,1.57
3,long,2.2,2.27
4,long,2.7,2.65